## Geometry, computed (isolated molecules, Å, at the energy minimum)

11
C4H3N3S
H -1.1355 0.6060 2.2886
C -0.8231 -1.1486 -0.9195
N 0.1949 -0.9525 -1.7530
C -0.7112 -0.3500 0.2368
N 0.9623 -0.0426 -1.1584
H -1.5983 -1.8509 -1.1707
C 0.4634 0.3556 0.0443
H 1.8057 0.2714 -1.6030
N 1.5764 2.0940 1.5808
S -1.8243 -0.2958 1.5788
C 1.0899 1.3134 0.8753

Structure: N#Cc1[nH]ncc1S

47
C15H23N3O3S3
H -1.0646 -3.0627 3.0961
C 2.1051 1.9872 -3.2621
H 0.9000 -0.2405 0.1854
H 2.5372 2.7160 -2.5724
C -0.0711 -0.0489 0.6402
H 2.9262 1.4924 -3.7793
H 0.7806 4.1831 1.7230
H 0.7691 1.9168 -4.9330
S 1.0831 -0.1102 3.1196
O 0.3660 -1.2233 3.6519
N 0.3882 -2.2465 -0.7722
C 1.1593 2.6655 -4.2406
C -1.3601 -3.4311 0.3608
H -1.2882 -4.7859 2.7824
H -1.6486 2.9721 -2.2036
H -0.6843 3.3511 2.4864
O -0.7222 -1.2586 0.9894
C -0.0102 1.7302 -1.6005
N -0.1832 -4.4437 -1.4809
H 0.4037 4.1515 -2.8861
H 2.0186 1.5217 4.3316
H -3.1278 -4.2609 1.1683
H 1.7018 2.0066 1.0942
C 0.5213 -3.3264 -1.5502
C -1.7907 -3.8192 2.8065
C -2.3965 -3.4983 1.4407
C 0.0043 3.3614 -3.5296
C -0.8408 2.4126 -2.6825
N 1.1668 0.9808 4.3442
C 0.7540 2.0828 1.6160
H 1.2828 -3.2676 -2.3159
C 0.2572 3.2681 1.9609
C -1.1189 -4.4704 -0.5176
C -0.5366 -2.3146 0.1613
O 2.3685 -0.2736 2.5149
H -0.6384 3.8501 -4.2628
H -2.5686 -3.8599 3.5680
H -1.2941 1.6438 -3.3117
H 0.4639 2.4899 -0.9766
S -1.1521 0.7643 -0.5860
H -1.7139 -5.3742 -0.4528
C 0.0728 0.7814 1.9144
H 0.9990 0.5203 5.2268
S 1.2864 0.6807 -2.3125
H 1.7179 3.3970 -4.8288
H -0.8982 0.9345 2.3855
H -2.9246 -2.5455 1.4892

Structure: C=C[C@@H]([C@@H](Oc1ncncc1CC)S[C@@H]1CCCCS1)S(N)(=O)=O